## Calculated geometry and vibrations (isolated molecules, Å, at the energy minimum)

### NC(=O)[C@H]1CC[C@H](S)C1, C6H11NOS

20
NC(=O)[C@H]1CC[C@H](S)C1 C6H11NOS
O -2.449 -0.743 0.362
H -2.154 -3.056 1.231
C -0.166 0.947 0.892
C 0.632 1.700 -0.171
C -0.061 -0.539 0.507
S 2.395 1.615 0.288
H 2.882 2.144 -0.840
C 0.361 -0.553 -0.992
H 0.176 1.144 1.907
C 0.314 0.911 -1.436
H 0.701 -1.038 1.106
H 0.991 1.127 -2.261
H 1.373 -0.942 -1.078
H -0.294 -1.180 -1.593
C -1.387 -1.251 0.676
H -0.700 1.170 -1.749
H -1.211 1.248 0.815
H -0.436 -2.932 1.416
N -1.310 -2.519 1.156
H 0.344 2.746 -0.236

Vibrational wavenumbers, cm⁻¹: 25, 38, 134, 140, 196, 218, 259, 312, 343, 401, 584, 591, 627, 645, 715, 768, 800, 853, 884, 931, 959, 971, 986, 1044, 1074, 1084, 1107, 1175, 1202, 1226, 1263, 1284, 1295, 1314, 1327, 1353, 1361, 1433, 1484, 1492, 1505, 1627, 1762, 2702, 3045, 3061, 3067, 3075, 3102, 3104, 3117, 3125, 3612, 3755
Zero-point energy: 105.2 kcal/mol
Entropy at 298.15 K (vibrations below 60 cm^-1 counted as 60): 410.9 J/(mol K)
Rotational constants (GHz): 3.043, 0.776, 0.748

### NC(=O)[C@H]1CC[C@@H](S)C1, C6H11NOS

20
NC(=O)[C@H]1CC[C@@H](S)C1 C6H11NOS
H 0.001 0.947 -2.417
H -1.523 1.544 -0.197
H 1.243 1.608 2.554
H 1.258 -1.144 -0.589
C -1.297 -0.315 -1.263
H -2.155 -0.017 -1.863
C 1.050 -0.106 -0.847
C 0.027 -0.055 -1.979
N 1.069 0.629 2.670
H 0.666 1.614 0.426
O 0.470 -1.347 1.775
C 0.636 -0.146 1.645
C -1.175 0.531 0.011
S -1.583 -2.080 -0.915
H 1.992 0.378 -1.097
H -1.772 0.131 0.827
H -0.756 -2.161 0.140
C 0.344 0.575 0.345
H 0.227 -0.773 -2.770
H 1.278 0.188 3.546

Vibrational wavenumbers, cm⁻¹: 18, 90, 160, 187, 223, 280, 320, 352, 374, 390, 582, 596, 615, 648, 715, 764, 777, 864, 922, 938, 958, 978, 1010, 1034, 1071, 1094, 1103, 1179, 1191, 1227, 1258, 1285, 1310, 1312, 1321, 1349, 1356, 1439, 1484, 1494, 1507, 1627, 1752, 2648, 3025, 3048, 3062, 3069, 3093, 3118, 3120, 3124, 3611, 3756
Zero-point energy: 105.5 kcal/mol
Entropy at 298.15 K (vibrations below 60 cm^-1 counted as 60): 397.9 J/(mol K)
Rotational constants (GHz): 2.296, 1.012, 0.856

### COC(CP(C)C)(OC)c1ccc(Cl)cc1, C12H18ClO2P

34
COC(CP(C)C)(OC)c1ccc(Cl)cc1 C12H18ClO2P
H 0.061 -1.879 -3.731
Cl 2.306 -0.795 4.717
C 2.246 0.135 2.182
H -1.613 0.133 2.025
P 0.839 -1.438 -1.467
C 0.656 -2.655 -0.099
C 0.155 -2.474 -2.824
C 0.403 3.047 -0.594
C 0.109 -0.281 3.232
H 1.359 -3.471 -0.266
H -3.364 2.384 -0.702
H 0.770 3.012 0.432
H -2.059 2.215 -1.895
H -0.356 -3.063 -0.056
H -0.454 -0.601 4.096
C 0.199 0.535 0.958
H -0.821 -2.891 -2.568
H 1.128 3.557 -1.221
H 2.162 0.844 0.160
C -2.598 1.718 -1.088
H -1.464 -1.012 -0.752
H 3.325 0.133 2.236
H -0.542 3.590 -0.609
H 0.843 -3.294 -3.028
C 1.591 0.538 1.024
H -1.008 -0.088 -2.194
H 0.895 -2.192 0.857
O 0.256 1.745 -1.143
C -0.497 0.859 -0.352
C 1.497 -0.277 3.275
C -0.534 0.128 2.070
H -3.073 0.816 -1.477
C -0.677 -0.401 -1.203
O -1.741 1.426 0.003

Vibrational wavenumbers, cm⁻¹: 39, 59, 73, 84, 112, 119, 134, 153, 167, 181, 197, 200, 220, 232, 246, 263, 288, 298, 324, 328, 376, 396, 422, 471, 504, 518, 624, 639, 658, 690, 722, 740, 753, 786, 803, 835, 849, 853, 889, 919, 966, 973, 988, 993, 1017, 1036, 1080, 1118, 1118, 1126, 1162, 1185, 1187, 1193, 1201, 1212, 1226, 1268, 1310, 1315, 1324, 1328, 1334, 1425, 1440, 1466, 1468, 1471, 1477, 1479, 1482, 1499, 1506, 1516, 1527, 1529, 1619, 1644, 3020, 3022, 3026, 3028, 3035, 3094, 3098, 3102, 3107, 3108, 3126, 3130, 3142, 3147, 3201, 3204, 3215, 3219
Zero-point energy: 175.0 kcal/mol
Entropy at 298.15 K (vibrations below 60 cm^-1 counted as 60): 570.1 J/(mol K)
Rotational constants (GHz): 0.582, 0.287, 0.230